Geometry and vibrations, computed (gas phase, Å, at the energy minimum)

CC(C)[C@](N)(O)C[C@@H]1CO1, C7H15NO2

25
CC(C)[C@](N)(O)C[C@@H]1CO1 C7H15NO2
C 1.566 -1.389 -0.301
C 0.079 -1.108 -0.483
C -0.694 -2.419 -0.575
C -0.499 -0.195 0.615
N -0.464 -0.871 1.886
O -1.860 0.116 0.298
C 0.277 1.120 0.763
C 0.465 1.853 -0.535
C 0.089 3.255 -0.693
O -0.741 2.221 -1.235
H 1.916 -2.066 -1.080
H 1.744 -1.857 0.667
H 2.175 -0.487 -0.355
H -0.070 -0.570 -1.424
H -1.767 -2.243 -0.623
H -0.394 -2.966 -1.469
H -0.478 -3.060 0.281
H -0.850 -0.257 2.593
H -1.077 -1.676 1.850
H -1.857 0.822 -0.360
H 1.252 0.918 1.205
H -0.285 1.747 1.458
H 1.227 1.467 -1.203
H 0.583 3.865 -1.437
H -0.336 3.780 0.153

Harmonic vibrations (cm^-1): 62, 106, 122, 185, 217, 237, 270, 286, 307, 328, 341, 390, 399, 455, 486, 489, 546, 629, 728, 786, 878, 889, 903, 922, 936, 954, 975, 1021, 1045, 1084, 1099, 1127, 1165, 1172, 1187, 1195, 1213, 1269, 1292, 1317, 1332, 1359, 1386, 1399, 1418, 1445, 1456, 1480, 1501, 1504, 1514, 1527, 1533, 1672, 3029, 3036, 3039, 3049, 3104, 3107, 3112, 3118, 3123, 3134, 3148, 3215, 3501, 3579, 3749
Zero-point energy: 6.049 eV
Entropy at 298.15 K (vibrations below 60 cm^-1 counted as 60): 425.5 J/(mol K)
Rotational constants (GHz): 2.100, 0.905, 0.846

CC(C)[C@](N)(O)Cc1ccncc1, C10H16N2O

29
CC(C)[C@](N)(O)Cc1ccncc1 C10H16N2O
C -1.316 -1.815 -1.819
C -0.467 -1.263 -0.677
C 0.059 -2.418 0.169
C -1.240 -0.216 0.145
N -2.401 -0.813 0.744
O -1.680 0.839 -0.724
C -0.404 0.401 1.284
C 0.784 1.187 0.808
C 2.051 0.619 0.689
C 3.104 1.387 0.209
N 2.986 2.666 -0.158
C 1.774 3.212 -0.033
C 0.661 2.526 0.440
H -0.696 -2.420 -2.481
H -1.772 -1.021 -2.405
H -2.105 -2.465 -1.438
H 0.386 -0.734 -1.115
H -0.767 -2.925 0.666
H 0.763 -2.097 0.934
H 0.572 -3.138 -0.468
H -2.906 -0.112 1.269
H -3.026 -1.140 0.019
H -0.906 1.235 -1.138
H -0.095 -0.388 1.965
H -1.074 1.068 1.830
H 2.225 -0.411 0.969
H 4.091 0.955 0.113
H 1.690 4.251 -0.324
H -0.291 3.032 0.526

Harmonic vibrations (cm^-1): 38, 70, 95, 108, 199, 212, 236, 256, 287, 299, 318, 334, 353, 388, 392, 411, 463, 489, 529, 573, 643, 679, 719, 766, 824, 864, 878, 890, 893, 928, 936, 972, 984, 1006, 1009, 1015, 1046, 1081, 1093, 1108, 1150, 1162, 1203, 1211, 1239, 1247, 1279, 1308, 1314, 1355, 1369, 1398, 1403, 1413, 1427, 1446, 1484, 1501, 1502, 1515, 1526, 1532, 1606, 1648, 1671, 3020, 3037, 3045, 3054, 3105, 3116, 3122, 3132, 3136, 3171, 3173, 3193, 3198, 3508, 3588, 3791
Zero-point energy: 6.862 eV
Entropy at 298.15 K (vibrations below 60 cm^-1 counted as 60): 466.5 J/(mol K)
Rotational constants (GHz): 1.477, 0.510, 0.459

CC(C)C[C@](N)(O)Br, C5H12BrNO

20
CC(C)C[C@](N)(O)Br C5H12BrNO
C -0.906 -1.516 -0.770
C -0.305 -0.113 -0.827
C -1.080 0.749 -1.815
C -0.286 0.553 0.555
C 0.994 0.384 1.351
N 1.436 -0.928 1.468
O 0.949 0.921 2.612
Br 2.408 1.571 0.302
H -0.835 -2.004 -1.742
H -0.417 -2.149 -0.031
H -1.962 -1.458 -0.502
H 0.726 -0.175 -1.187
H -1.117 0.278 -2.797
H -2.107 0.890 -1.474
H -0.618 1.730 -1.923
H -0.466 1.624 0.463
H -1.078 0.137 1.184
H 1.568 -1.375 0.575
H 2.274 -0.988 2.027
H 0.821 1.870 2.531

Harmonic vibrations (cm^-1): 57, 81, 166, 215, 233, 236, 248, 287, 327, 359, 373, 395, 440, 472, 534, 574, 777, 852, 875, 924, 943, 978, 996, 1070, 1143, 1151, 1206, 1215, 1255, 1298, 1365, 1369, 1407, 1421, 1427, 1443, 1479, 1497, 1501, 1513, 1520, 1659, 3026, 3028, 3032, 3038, 3097, 3101, 3106, 3117, 3120, 3550, 3651, 3830
Zero-point energy: 4.710 eV
Entropy at 298.15 K (vibrations below 60 cm^-1 counted as 60): 417.4 J/(mol K)
Rotational constants (GHz): 1.835, 0.899, 0.730